**Calculated bond dissociation enthalpies (gas phase, 298.15 K, from a machine-learned potential, ±0.019 eV)**

**CC(O)CC=O**

{"bond": "C-C", "radicals_formed": "C[CH]O + [CH2]C=O", "bond_dissociation_enthalpy_ev": 3.540}
{"bond": "C-C", "radicals_formed": "[CH2]C(C)O + [CH]=O (formyl radical)", "bond_dissociation_enthalpy_ev": 3.738}
{"bond": "C-C", "radicals_formed": "[CH3] (methyl radical) + O=CC[CH]O", "bond_dissociation_enthalpy_ev": 3.786}
{"bond": "C-H", "radicals_formed": "CC(O)C[C]=O + [H] (hydrogen atom)", "bond_dissociation_enthalpy_ev": 3.900}
{"bond": "C-H", "radicals_formed": "CC(O)[CH]C=O + [H] (hydrogen atom)", "bond_dissociation_enthalpy_ev": 4.036}
{"bond": "C-H", "radicals_formed": "C[C](O)CC=O + [H] (hydrogen atom)", "bond_dissociation_enthalpy_ev": 4.069}
{"bond": "C-O", "radicals_formed": "C[CH]CC=O + [OH] (hydroxyl radical)", "bond_dissociation_enthalpy_ev": 4.224}
{"bond": "C-H", "radicals_formed": "[CH2]C(O)CC=O + [H] (hydrogen atom)", "bond_dissociation_enthalpy_ev": 4.461}
{"bond": "O-H", "radicals_formed": "CC([O])CC=O + [H] (hydrogen atom)", "bond_dissociation_enthalpy_ev": 4.695}

**CC(S)CC=O**

{"bond": "C-S", "radicals_formed": "C[CH]CC=O + [SH] (sulfanyl radical)", "bond_dissociation_enthalpy_ev": 3.218}
{"bond": "C-C", "radicals_formed": "C[CH]S + [CH2]C=O", "bond_dissociation_enthalpy_ev": 3.342}
{"bond": "C-C", "radicals_formed": "[CH2]C(C)S + [CH]=O (formyl radical)", "bond_dissociation_enthalpy_ev": 3.602}
{"bond": "C-C", "radicals_formed": "[CH3] (methyl radical) + O=CC[CH]S", "bond_dissociation_enthalpy_ev": 3.652}
{"bond": "S-H", "radicals_formed": "CC([S])CC=O + [H] (hydrogen atom)", "bond_dissociation_enthalpy_ev": 3.830}
{"bond": "C-H", "radicals_formed": "CC(S)C[C]=O + [H] (hydrogen atom)", "bond_dissociation_enthalpy_ev": 3.893}
{"bond": "C-H", "radicals_formed": "CC(S)[CH]C=O + [H] (hydrogen atom)", "bond_dissociation_enthalpy_ev": 3.909}
{"bond": "C-H", "radicals_formed": "C[C](S)CC=O + [H] (hydrogen atom)", "bond_dissociation_enthalpy_ev": 4.058}
{"bond": "C-H", "radicals_formed": "[CH2]C(S)CC=O + [H] (hydrogen atom)", "bond_dissociation_enthalpy_ev": 4.411}

**CC([SiH3])CC=O**

{"bond": "C-C", "radicals_formed": "C[CH][SiH3] + [CH2]C=O", "bond_dissociation_enthalpy_ev": 3.376}
{"bond": "C-C", "radicals_formed": "[CH2]C(C)[SiH3] + [CH]=O (formyl radical)", "bond_dissociation_enthalpy_ev": 3.520}
{"bond": "C-Si", "radicals_formed": "C[CH]CC=O + [SiH3]", "bond_dissociation_enthalpy_ev": 3.562}
{"bond": "C-C", "radicals_formed": "[CH3] (methyl radical) + O=CC[CH][SiH3]", "bond_dissociation_enthalpy_ev": 3.654}
{"bond": "C-H", "radicals_formed": "CC([SiH3])[CH]C=O + [H] (hydrogen atom)", "bond_dissociation_enthalpy_ev": 3.790}
{"bond": "C-H", "radicals_formed": "CC([SiH3])C[C]=O + [H] (hydrogen atom)", "bond_dissociation_enthalpy_ev": 3.861}
{"bond": "Si-H", "radicals_formed": "CC([SiH2])CC=O + [H] (hydrogen atom)", "bond_dissociation_enthalpy_ev": 4.017}
{"bond": "C-H", "radicals_formed": "C[C]([SiH3])CC=O + [H] (hydrogen atom)", "bond_dissociation_enthalpy_ev": 4.105}
{"bond": "C-H", "radicals_formed": "[CH2]C([SiH3])CC=O + [H] (hydrogen atom)", "bond_dissociation_enthalpy_ev": 4.314}

**CCC(Br)CC=O**

{"bond": "C-Br", "radicals_formed": "CC[CH]CC=O + [Br] (bromine atom)", "bond_dissociation_enthalpy_ev": 3.074}
{"bond": "C-C", "radicals_formed": "[CH2]C(Br)CC + [CH]=O (formyl radical)", "bond_dissociation_enthalpy_ev": 3.510}
{"bond": "C-C", "radicals_formed": "CC[CH]Br + [CH2]C=O", "bond_dissociation_enthalpy_ev": 3.552}
{"bond": "C-H", "radicals_formed": "CCC(Br)C[C]=O + [H] (hydrogen atom)", "bond_dissociation_enthalpy_ev": 3.874}
{"bond": "C-C", "radicals_formed": "[CH2]C (ethyl radical) + O=CC[CH]Br", "bond_dissociation_enthalpy_ev": 3.878}
{"bond": "C-C", "radicals_formed": "[CH3] (methyl radical) + [CH2]C(Br)CC=O", "bond_dissociation_enthalpy_ev": 3.886}
{"bond": "C-H", "radicals_formed": "CCC(Br)[CH]C=O + [H] (hydrogen atom)", "bond_dissociation_enthalpy_ev": 3.929}
{"bond": "C-H", "radicals_formed": "C[CH]C(Br)CC=O + [H] (hydrogen atom)", "bond_dissociation_enthalpy_ev": 4.194}
{"bond": "C-H", "radicals_formed": "CC[C](Br)CC=O + [H] (hydrogen atom)", "bond_dissociation_enthalpy_ev": 4.269}
{"bond": "C-H", "radicals_formed": "[CH2]CC(Br)CC=O + [H] (hydrogen atom)", "bond_dissociation_enthalpy_ev": 4.422}

**CCC(C)CC=O**

{"bond": "C-C", "radicals_formed": "C[CH]CC + [CH2]C=O", "bond_dissociation_enthalpy_ev": 3.506}
{"bond": "C-C", "radicals_formed": "[CH2]C(C)CC + [CH]=O (formyl radical)", "bond_dissociation_enthalpy_ev": 3.631}
{"bond": "C-C", "radicals_formed": "[CH2]C (ethyl radical) + C[CH]CC=O", "bond_dissociation_enthalpy_ev": 3.765}
{"bond": "C-C", "radicals_formed": "CC[CH]CC=O + [CH3] (methyl radical)", "bond_dissociation_enthalpy_ev": 3.816}
{"bond": "C-H", "radicals_formed": "CCC(C)C[C]=O + [H] (hydrogen atom)", "bond_dissociation_enthalpy_ev": 3.859}
{"bond": "C-C", "radicals_formed": "[CH3] (methyl radical) + [CH2]C(C)CC=O", "bond_dissociation_enthalpy_ev": 3.868}
{"bond": "C-H", "radicals_formed": "CCC(C)[CH]C=O + [H] (hydrogen atom)", "bond_dissociation_enthalpy_ev": 3.932}
{"bond": "C-H", "radicals_formed": "CC[C](C)CC=O + [H] (hydrogen atom)", "bond_dissociation_enthalpy_ev": 4.197}
{"bond": "C-H", "radicals_formed": "C[CH]C(C)CC=O + [H] (hydrogen atom)", "bond_dissociation_enthalpy_ev": 4.282}
{"bond": "C-H", "radicals_formed": "[CH2]CC(C)CC=O + [H] (hydrogen atom)", "bond_dissociation_enthalpy_ev": 4.362}
{"bond": "C-H", "radicals_formed": "[CH2]C(CC)CC=O + [H] (hydrogen atom)", "bond_dissociation_enthalpy_ev": 4.403}

**CCC(CC=O)C(N)=O**

{"bond": "C-C", "radicals_formed": "CC[CH]C(N)=O + [CH2]C=O", "bond_dissociation_enthalpy_ev": 3.416}
{"bond": "C-C", "radicals_formed": "[CH2]C (ethyl radical) + NC(=O)[CH]CC=O", "bond_dissociation_enthalpy_ev": 3.665}
{"bond": "C-C", "radicals_formed": "[CH2]C(CC)C(N)=O + [CH]=O (formyl radical)", "bond_dissociation_enthalpy_ev": 3.738}
{"bond": "C-C", "radicals_formed": "CC[CH]CC=O + N[C]=O", "bond_dissociation_enthalpy_ev": 3.821}
{"bond": "C-H", "radicals_formed": "CCC([CH]C=O)C(N)=O + [H] (hydrogen atom)", "bond_dissociation_enthalpy_ev": 3.905}
{"bond": "C-H", "radicals_formed": "CCC(C[C]=O)C(N)=O + [H] (hydrogen atom)", "bond_dissociation_enthalpy_ev": 3.917}
{"bond": "C-C", "radicals_formed": "[CH3] (methyl radical) + [CH2]C(CC=O)C(N)=O", "bond_dissociation_enthalpy_ev": 3.934}
{"bond": "C-H", "radicals_formed": "CC[C](CC=O)C(N)=O + [H] (hydrogen atom)", "bond_dissociation_enthalpy_ev": 4.064}
{"bond": "C-H", "radicals_formed": "C[CH]C(CC=O)C(N)=O + [H] (hydrogen atom)", "bond_dissociation_enthalpy_ev": 4.332}
{"bond": "C-N", "radicals_formed": "CCC([C]=O)CC=O + [NH2] (amino radical)", "bond_dissociation_enthalpy_ev": 4.390}
{"bond": "C-H", "radicals_formed": "[CH2]CC(CC=O)C(N)=O + [H] (hydrogen atom)", "bond_dissociation_enthalpy_ev": 4.407}
{"bond": "N-H", "radicals_formed": "CCC(CC=O)C([NH])=O + [H] (hydrogen atom)", "bond_dissociation_enthalpy_ev": 4.892}